Effects of one substituent, computed (isolated molecules, 298.15 K, ±0.6 kcal/mol):

**Bond dissociation enthalpy**

{"substituent": "methylthio", "molecule": "CSCOC(=O)c1cccc(SC)c1", "product": "[CH2]SC + CSc1cccc(C([O])=O)c1", "bond_dissociation_enthalpy_kcal_per_mol": 80.6}
{"substituent": "methoxycarbonyl", "molecule": "COC(=O)COC(=O)c1cccc(SC)c1", "product": "[CH2]C(=O)OC + CSc1cccc(C([O])=O)c1", "bond_dissociation_enthalpy_kcal_per_mol": 83.0}
{"substituent": "carbamoyl", "molecule": "CSc1cccc(C(=O)OCC(N)=O)c1", "product": "CSc1cccc(C([O])=O)c1 + [CH2]C(N)=O", "bond_dissociation_enthalpy_kcal_per_mol": 84.5}
{"substituent": "hydroxymethyl", "molecule": "CSc1cccc(C(=O)OCCO)c1", "product": "CSc1cccc(C([O])=O)c1 + [CH2]CO", "bond_dissociation_enthalpy_kcal_per_mol": 90.3}
{"substituent": "tert-butyl", "molecule": "CSc1cccc(C(=O)OCC(C)(C)C)c1", "product": "CSc1cccc(C([O])=O)c1 + [CH2]C(C)(C)C", "bond_dissociation_enthalpy_kcal_per_mol": 91.1}

**Proton affinity**

{"substituent": "trifluoromethyl", "molecule": "O=C(O)N(c1ccc(F)cc1)C(F)(F)F", "product": "OC(=[OH+])N(c1ccc(F)cc1)C(F)(F)F", "proton_affinity_kcal_per_mol": 195.8}
{"substituent": "H", "molecule": "O=C(O)Nc1ccc(F)cc1", "product": "OC(=[OH+])Nc1ccc(F)cc1", "proton_affinity_kcal_per_mol": 201.7}
{"substituent": "oxiranyl", "molecule": "O=C(O)N(c1ccc(F)cc1)C1CO1", "product": "OC(=[OH+])N(c1ccc(F)cc1)C1CO1", "proton_affinity_kcal_per_mol": 207.7}
{"substituent": "cyclopropyl", "molecule": "O=C(O)N(c1ccc(F)cc1)C1CC1", "product": "OC(=[OH+])N(c1ccc(F)cc1)C1CC1", "proton_affinity_kcal_per_mol": 209.4}
{"substituent": "2-hydroxyethyl", "molecule": "O=C(O)N(CCO)c1ccc(F)cc1", "product": "OCCN(C(O)=[OH+])c1ccc(F)cc1", "proton_affinity_kcal_per_mol": 215.4}

{"substituent": "fluoro", "molecule": "Oc1cncc(F)c1", "product": "Oc1c[nH+]cc(F)c1", "proton_affinity_kcal_per_mol": 216.0}
{"substituent": "acetyl", "molecule": "CC(=O)c1cncc(O)c1", "product": "CC(=O)c1c[nH+]cc(O)c1", "proton_affinity_kcal_per_mol": 219.2}
{"substituent": "hydroxy", "molecule": "Oc1cncc(O)c1", "product": "Oc1c[nH+]cc(O)c1", "proton_affinity_kcal_per_mol": 222.1}
{"substituent": "methoxy", "molecule": "COc1cncc(O)c1", "product": "COc1c[nH+]cc(O)c1", "proton_affinity_kcal_per_mol": 225.3}
{"substituent": "dimethylamino", "molecule": "CN(C)c1cncc(O)c1", "product": "CN(C)c1c[nH+]cc(O)c1", "proton_affinity_kcal_per_mol": 232.5}